Effects of one substituent, computed (gas phase, 298.15 K, ±2 kJ/mol)

Addition of methanol to the carbonyl group with CO:

substituent       molecule                    product                        reaction enthalpy (kJ/mol)
trifluoromethoxy  O=C(COC(F)(F)F)CC(O)CCl     COC(O)(COC(F)(F)F)CC(O)CCl     -51.8
2-furyl           O=C(Cc1ccco1)CC(O)CCl       COC(O)(Cc1ccco1)CC(O)CCl       -41.2
nitro             O=C(CC(O)CCl)C[N+](=O)[O-]  COC(O)(CC(O)CCl)C[N+](=O)[O-]  -40.1
trifluoromethyl   O=C(CC(O)CCl)CC(F)(F)F      COC(O)(CC(O)CCl)CC(F)(F)F      -34.1
benzyl            O=C(CCc1ccccc1)CC(O)CCl     COC(O)(CCc1ccccc1)CC(O)CCl     -32.8
H                 CC(=O)CC(O)CCl              COC(C)(O)CC(O)CCl              -29.4
trimethylsilyl    C[Si](C)(C)CC(=O)CC(O)CCl   COC(O)(CC(O)CCl)C[Si](C)(C)C   -15.2

Bond dissociation enthalpy:

substituent     molecule                     product                               bond dissociation enthalpy (kJ/mol)
methylsulfonyl  CS(=O)(=O)CCCCCS(C)(=O)=O    CS(=O)(=O)C[CH]CCCS(C)(=O)=O + [H]    401.2
hydroxymethyl   CS(=O)(=O)CCCCCCO            CS(=O)(=O)CCC[CH]CCO + [H]            403.4
acetoxy         CC(=O)OCCCCCS(C)(=O)=O       CC(=O)OC[CH]CCCS(C)(=O)=O + [H]       407.2
chloro          CS(=O)(=O)CCCCCCl            CS(=O)(=O)CCC[CH]CCl + [H]            408.2
tert-butyl      CC(C)(C)CCCCCS(C)(=O)=O      CC(C)(C)C[CH]CCCS(C)(=O)=O + [H]      408.6
acetamido       CC(=O)NCCCCCS(C)(=O)=O       CC(=O)NC[CH]CCCS(C)(=O)=O + [H]       408.7
mercapto        CS(=O)(=O)CCCCCS             CS(=O)(=O)CCC[CH]CS + [H]             409.3
dimethylamino   CN(C)CCCCCS(C)(=O)=O         CN(C)C[CH]CCCS(C)(=O)=O + [H]         410.7
isopropyl       CC(C)CCCCCS(C)(=O)=O         CC(C)C[CH]CCCS(C)(=O)=O + [H]         411.4
cyclopropyl     CS(=O)(=O)CCCCCC1CC1         CS(=O)(=O)CCC[CH]CC1CC1 + [H]         411.6
acetyl          CC(=O)CCCCCS(C)(=O)=O        CC(=O)C[CH]CCCS(C)(=O)=O + [H]        412.1
nitro           CS(=O)(=O)CCCCC[N+](=O)[O-]  CS(=O)(=O)CCC[CH]C[N+](=O)[O-] + [H]  412.2
carbamoyl       CS(=O)(=O)CCCCCC(N)=O        CS(=O)(=O)CCC[CH]CC(N)=O + [H]        412.6
ethyl           CCCCCCCS(C)(=O)=O            CCC[CH]CCCS(C)(=O)=O + [H]            414.6
vinyl           C=CCCCCCS(C)(=O)=O           C=CC[CH]CCCS(C)(=O)=O + [H]           415.4
methoxy         COCCCCCS(C)(=O)=O            COC[CH]CCCS(C)(=O)=O + [H]            415.7
amino           CS(=O)(=O)CCCCCN             CS(=O)(=O)CCC[CH]CN + [H]             416.3
formyl          CS(=O)(=O)CCCCCC=O           CS(=O)(=O)CCC[CH]CC=O + [H]           417.5
ethynyl         C#CCCCCCS(C)(=O)=O           C#CC[CH]CCCS(C)(=O)=O + [H]           417.6
fluoro          CS(=O)(=O)CCCCCF             CS(=O)(=O)CCC[CH]CF + [H]             418.9